## Calculated enthalpies of isomers (gas phase, 298.15 K)

### C6H9NO4 (±0.009 eV)

| isomer | relative enthalpy (eV) |
| --- | --- |
| NC[C@H]1C[C@@H](C(=O)O)OC1=O | 0.000 |
| NC[C@H]1C[C@H](C(=O)O)OC1=O | 0.022 |

### C7H12N2 (±0.008 eV)

| isomer | relative enthalpy (eV) |
| --- | --- |
| N#C[C@H]1CCC[C@@H]1CN | 0.000 |
| N#C[C@H]1CCC[C@H]1CN | 0.000 |

### C6H6ClNS (±0.018 eV)

| isomer | relative enthalpy (eV) |
| --- | --- |
| CSc1cc(Cl)ccn1 | 0.000 |
| CSc1ccc(Cl)nc1 | 0.113 |